**Computed reaction energies (gas phase, 298.15 K, machine-learned potential, ±0.02 eV)**

reaction,type,reaction enthalpy (eV)
CCN(C)C(=O)CCO → CCN(C)C(=O)CC=O + [H][H],loss of hydrogen from the alcohol,0.912
CCN(C)C(=O)CCO → C=CC(=O)N(C)CC + O,loss of water,0.541
CCN(C)C(=O)CCO + ClCl → CC(Cl)N(C)C(=O)CCO + Cl,chlorination of a saturated carbon,-1.358
CCN(C)C(=O)CCO + C → CCN(C)C(C)=O + CCO,exchange of groups with methane,0.254
CCN(C)C(=O)CCO + ClCl → CN(CCCl)C(=O)CCO + Cl,chlorination of a saturated carbon,-1.254
CCN(C)C(=O)CCO + O → CCNC + O=C(O)CCO,hydrolysis of the C(=O)-N bond,0.296
CCN(C)C(=O)CF + C → CC + CN(C)C(=O)CF,exchange of groups with methane,0.197
CCN(C)C(=O)CF + C → CCN(C)C(C)=O + CF,exchange of groups with methane,0.070
CCN(C)C(=O)CF + ClCl → CCN(CCl)C(=O)CF + Cl,chlorination of a saturated carbon,-1.307
CCN(C)C(=O)CF + ClCl → CN(CCCl)C(=O)CF + Cl,chlorination of a saturated carbon,-1.243
CCN(C)C(=O)CF + O → CCNC + O=C(O)CF,hydrolysis of the C(=O)-N bond,0.309
CCN(C)C(=O)CN + ClCl → CN(CCCl)C(=O)CN + Cl,chlorination of a saturated carbon,-1.256
CCN(C)C(=O)CN + O → CCNC + NCC(=O)O,hydrolysis of the C(=O)-N bond,0.247
CCN(C)C(=O)CN + C → CCN(C)C(C)=O + CN,exchange of groups with methane,0.203
CCN(C)C(=O)CN + ClCl → CCN(CCl)C(=O)CN + Cl,chlorination of a saturated carbon,-1.347
CCN(C)C(=O)CN + C → CCN + CCN(C)C=O,exchange of groups with methane,0.281
CCN(C)C(=O)CS + C → CCN(C)C=O + CCS,exchange of groups with methane,0.222
CCN(C)C(=O)CS + C → CC + CN(C)C(=O)CS,exchange of groups with methane,0.196
CCN(C)C(=O)CS + ClCl → CC(Cl)N(C)C(=O)CS + Cl,chlorination of a saturated carbon,-1.404
CCN(C)C(=O)CS + ClCl → CCN(CCl)C(=O)CS + Cl,chlorination of a saturated carbon,-1.355
CCN(C)C(=O)CS + O → CCNC + O=C(O)CS,hydrolysis of the C(=O)-N bond,0.315